# Geometry and vibrations (calculated, isolated molecules, Å, at the energy minimum)

## c1csc(C/N=N/C2CCCCC2)n1, C10H15N3S

Frequencies (harmonic, cm-1): 15, 23, 48, 72, 101, 210, 226, 239, 244, 277, 346, 405, 423, 467, 479, 498, 532, 602, 609, 654, 695, 733, 787, 802, 822, 862, 891, 905, 907, 914, 943, 958, 991, 1051, 1065, 1070, 1082, 1094, 1101, 1123, 1173, 1193, 1204, 1219, 1225, 1277, 1291, 1298, 1329, 1334, 1342, 1352, 1373, 1388, 1388, 1390, 1400, 1471, 1482, 1489, 1492, 1494, 1499, 1513, 1550, 1618, 3020, 3022, 3024, 3028, 3032, 3035, 3042, 3079, 3079, 3082, 3084, 3089, 3108, 3231, 3265
Zero-point energy: 153.4 kcal/mol
Entropy at 298.15 K (vibrations below 60 cm^-1 counted as 60): 479.9 J/(mol K)
Rotational constants (GHz): 1.830, 0.232, 0.221

29
c1csc(C/N=N/C2CCCCC2)n1 C10H15N3S
C 4.1722 -3.7017 -0.0736
C 3.9192 -3.3414 -1.3610
S 2.3753 -2.6084 -1.4692
C 2.1746 -2.8415 0.2316
C 0.9234 -2.4278 0.9398
N 0.2106 -1.4339 0.1321
N -0.1650 -0.4609 0.7990
C -0.8752 0.5416 -0.0010
C -0.1025 1.8521 0.0916
C -0.8533 2.9761 -0.6145
C -2.2634 3.1316 -0.0563
C -3.0311 1.8180 -0.1501
C -2.2844 0.6928 0.5589
N 3.1776 -3.4142 0.8298
H 5.0759 -4.1773 0.2718
H 4.5520 -3.4548 -2.2235
H 0.2612 -3.2909 1.0354
H 1.1608 -2.0454 1.9318
H -0.9176 0.2023 -1.0410
H 0.8907 1.7186 -0.3400
H 0.0330 2.0997 1.1477
H -0.9122 2.7562 -1.6844
H -0.2989 3.9097 -0.5144
H -2.7958 3.9202 -0.5896
H -2.2030 3.4397 0.9917
H -3.1646 1.5558 -1.2036
H -4.0284 1.9258 0.2774
H -2.2109 0.9099 1.6279
H -2.8204 -0.2520 0.4556

## c1csc(CNc2ncc(CO[C@@]34CCCC[C@@H]3CCC4)o2)n1, C17H23N3O2S

Frequencies (harmonic, cm-1): 9, 15, 24, 28, 43, 55, 65, 112, 141, 147, 178, 194, 200, 208, 238, 290, 305, 320, 333, 347, 364, 386, 441, 461, 476, 513, 533, 557, 595, 598, 606, 611, 644, 709, 713, 717, 742, 748, 755, 769, 786, 788, 814, 847, 851, 877, 885, 892, 906, 914, 924, 955, 966, 977, 986, 1007, 1018, 1027, 1053, 1058, 1072, 1079, 1095, 1102, 1106, 1125, 1149, 1157, 1167, 1177, 1184, 1214, 1215, 1233, 1247, 1252, 1256, 1258, 1265, 1291, 1293, 1302, 1313, 1315, 1337, 1340, 1353, 1356, 1373, 1380, 1383, 1389, 1392, 1395, 1434, 1467, 1475, 1483, 1489, 1491, 1495, 1499, 1510, 1517, 1528, 1536, 1540, 1662, 1685, 2993, 3016, 3020, 3022, 3025, 3031, 3051, 3058, 3063, 3069, 3072, 3074, 3077, 3084, 3092, 3095, 3108, 3123, 3152, 3231, 3262, 3289, 3598
Zero-point energy: 244.0 kcal/mol
Entropy at 298.15 K (vibrations below 60 cm^-1 counted as 60): 627.7 J/(mol K)
Rotational constants (GHz): 0.653, 0.084, 0.083

46
c1csc(CNc2ncc(CO[C@@]34CCCC[C@@H]3CCC4)o2)n1 C17H23N3O2S
C 4.7190 -0.3503 5.9659
C 4.0270 -1.4565 5.5747
S 2.4548 -1.0121 5.0686
C 2.8271 0.6360 5.4250
C 1.8696 1.7639 5.1764
N 1.8365 2.1926 3.7855
C 1.1313 1.4038 2.9209
N 0.2432 0.5113 3.2078
C -0.2050 0.0838 1.9500
C 0.4589 0.7447 0.9866
C 0.4475 0.7383 -0.4965
O -0.4397 -0.2793 -0.8904
C -0.9992 -0.1483 -2.2099
C 0.1043 -0.0025 -3.2500
C -0.3919 -0.2179 -4.6772
C -1.1275 -1.5459 -4.8053
C -2.2895 -1.6085 -3.8232
C -1.8315 -1.4226 -2.3775
C -3.0143 -1.1904 -1.4324
C -3.2714 0.3353 -1.4691
C -2.0620 0.9543 -2.1986
O 1.3432 1.6139 1.6034
N 4.0347 0.8352 5.8798
H 5.7345 -0.3481 6.3279
H 4.3598 -2.4798 5.5575
H 2.1909 2.6034 5.7871
H 0.8561 1.4854 5.4529
H 2.7168 2.5160 3.4157
H -0.9598 -0.6709 1.8359
H 1.4586 0.5571 -0.8785
H 0.1322 1.7199 -0.8657
H 0.5786 0.9778 -3.1629
H 0.8678 -0.7519 -3.0209
H 0.4556 -0.1816 -5.3626
H -1.0622 0.5953 -4.9670
H -0.4327 -2.3654 -4.5986
H -1.4867 -1.6824 -5.8263
H -2.8131 -2.5627 -3.9033
H -3.0196 -0.8337 -4.0784
H -1.2264 -2.2808 -2.0775
H -2.7516 -1.5021 -0.4238
H -3.8877 -1.7654 -1.7407
H -4.1995 0.5750 -1.9857
H -3.3578 0.7310 -0.4593
H -1.7001 1.8616 -1.7171
H -2.3186 1.2235 -3.2230